Distorted molecules: calculated positions (Å), displacements from the relaxed shape (Å), forces (kJ/mol/Å, ±0.9) and work on the way back, half of force times distance (kJ/mol); atoms in the order of the SMILES, hydrogens last

COC[C@@H]1CCC=C[C@@H]1S(C)(=O)=O

29
positions, displacements, forces, work
C 3.265 -0.221 -0.577 -0.004 0.126 0.025 704.7 -915.3 -431.3 64.5
O 2.180 -0.011 -0.064 0.141 -0.017 -0.057 -851.6 325.4 470.0 76.2
C 1.496 1.074 -0.632 0.134 0.089 0.134 -561.8 -954.3 -370.9 105.0
C 0.005 1.008 -0.216 0.084 -0.083 0.079 -74.9 384.8 -245.3 28.8
C -0.305 1.262 1.201 -0.134 0.103 -0.027 626.1 -474.3 178.2 68.8
C -1.638 1.486 1.668 -0.061 -0.047 -0.005 238.0 785.8 367.2 26.6
C -2.558 0.722 1.100 0.055 -0.001 0.146 -540.7 -517.8 -710.6 66.5
C -2.433 0.125 -0.170 -0.053 0.074 0.005 263.1 34.5 166.2 5.3
C -0.942 0.144 -0.950 0.114 0.087 -0.064 -375.0 -306.4 289.1 44.0
S -0.529 -1.644 -1.138 -0.019 0.006 -0.003 524.9 210.3 153.2 4.6
C 0.017 -2.346 0.558 0.088 -0.063 0.108 -345.7 132.7 -245.4 32.6
O 0.668 -1.604 -1.974 0.013 0.036 0.001 -109.5 -51.5 19.4 1.6
O -1.691 -2.299 -1.512 -0.017 0.067 0.068 -288.6 -188.2 -123.9 8.1
H 3.865 0.601 -0.634 -0.058 0.076 0.061 217.5 191.5 -78.1 1.4
H 3.107 -0.969 -1.648 0.005 -0.184 -0.059 71.0 261.9 188.0 29.5
H 3.767 -1.130 0.038 0.024 -0.049 -0.006 -36.6 221.1 -94.8 5.6
H 1.389 0.811 -1.785 -0.015 0.081 0.044 64.2 63.7 179.4 -6.0
H 1.726 1.975 -0.577 -0.129 0.019 0.047 346.2 748.4 137.1 12.0
H -0.352 2.019 -0.550 0.096 -0.029 0.131 37.0 -23.3 -81.7 3.2
H 0.678 1.842 1.478 0.125 -0.045 -0.119 -246.5 -32.3 54.9 17.9
H -0.042 0.150 1.612 -0.151 -0.050 -0.046 -32.8 217.9 7.3 3.1
H -1.928 2.682 1.457 -0.165 0.087 -0.032 47.8 -245.3 53.0 15.5
H -1.630 1.443 2.771 0.054 0.051 0.021 -15.6 4.1 -31.2 0.6
H -3.602 0.701 1.346 0.009 0.005 -0.027 -22.8 12.6 101.6 1.4
H -3.175 -0.531 -0.670 -0.007 -0.007 -0.028 37.8 80.2 56.5 1.2
H -1.370 0.315 -1.901 -0.142 0.009 0.039 78.9 76.4 -151.3 8.2
H -0.944 -2.092 1.021 -0.030 0.059 -0.102 38.2 -44.8 71.9 5.6
H 0.774 -1.696 0.859 -0.047 0.073 0.064 153.3 25.9 59.4 0.8
H 0.104 -3.401 0.382 -0.014 -0.059 0.094 53.4 -23.6 12.1 -0.9

Sum of the work: 631.6 kJ/mol. Energy above the relaxed shape: 632.7 kJ/mol

COCC[C@@H](CN)c1ccc([N+](=O)[O-])cc1

32
positions, displacements, forces, work
C -0.229 -3.585 2.911 0.030 0.148 0.033 -56.6 -469.7 22.6 35.2
O -0.449 -2.731 1.849 0.018 0.016 -0.045 -75.1 156.7 14.7 -0.2
C 0.628 -2.576 0.923 0.011 0.103 -0.069 -128.9 -622.6 140.0 37.6
C 0.403 -1.644 -0.084 0.075 -0.019 -0.030 -1288.3 2.6 500.6 55.8
C -0.162 -0.373 0.480 -0.144 -0.111 -0.066 1754.9 300.6 -899.2 113.4
C 1.027 0.377 1.514 -0.085 0.073 0.097 192.5 -367.7 -582.7 49.9
N 2.345 0.464 0.644 0.001 -0.002 -0.004 -521.3 48.7 -165.7 0.0
C -0.492 0.632 -0.470 -0.077 -0.120 0.031 104.1 405.8 -437.0 35.1
C 0.315 0.783 -1.771 0.116 -0.029 -0.016 -757.8 548.9 436.4 55.4
C -0.075 1.899 -2.598 0.076 0.110 0.080 480.5 -646.4 -434.1 34.7
C -1.124 2.580 -2.337 0.003 -0.129 -0.002 -695.7 603.5 262.9 40.2
N -1.569 3.833 -3.300 -0.065 0.091 0.006 963.4 -1170.9 -236.0 85.3
O -2.266 4.595 -2.986 0.101 0.053 -0.008 -891.8 943.8 408.6 21.7
O -0.942 3.727 -4.323 -0.013 -0.015 0.063 58.2 81.9 -246.8 8.8
C -1.959 2.685 -1.162 -0.198 0.001 -0.060 695.3 -666.9 85.0 71.7
C -1.432 1.697 -0.122 -0.036 -0.003 0.073 -31.9 21.8 -405.5 14.3
H -0.273 -4.733 2.444 -0.128 -0.009 0.017 87.8 222.6 89.9 5.9
H -1.223 -3.794 3.546 -0.094 -0.059 0.018 227.2 158.3 -89.4 16.2
H 0.801 -3.513 3.506 0.166 0.003 0.035 -229.1 28.5 -107.8 20.9
H 1.430 -2.339 1.467 -0.110 0.108 -0.069 339.3 83.5 206.1 21.3
H 0.787 -3.658 0.538 0.027 -0.005 0.030 13.9 151.5 13.3 0.0
H 1.104 -1.462 -0.581 -0.108 0.084 0.106 1003.4 220.4 -738.9 84.1
H -0.507 -1.942 -0.612 -0.003 0.016 0.064 50.8 -58.8 -93.5 3.5
H -0.781 -0.413 1.012 0.094 -0.013 -0.196 -1542.9 -225.8 1308.1 199.2
H 1.312 -0.271 2.255 0.003 0.124 0.026 21.6 -170.5 180.0 8.2
H 0.633 1.196 1.910 -0.124 -0.038 0.036 -136.1 377.7 120.4 -3.4
H 3.060 0.665 1.220 -0.053 -0.026 -0.045 292.2 79.9 242.1 14.2
H 2.231 1.290 0.026 -0.023 0.047 0.020 17.8 -75.8 45.6 1.5
H 0.964 0.112 -1.970 0.004 0.019 0.047 426.7 -403.2 -167.7 6.9
H 0.233 1.708 -3.791 -0.083 -0.135 -0.142 -36.8 136.1 325.4 30.8
H -2.510 3.494 -1.019 0.010 0.079 -0.143 -259.0 288.3 79.7 -4.4
H -1.857 1.601 0.829 0.029 -0.060 0.060 -78.1 17.3 123.1 -2.0

Sum of the work: 1061.5 kJ/mol. Energy above the relaxed shape: 983.5 kJ/mol

C=C/C(=C/c1ccc(C#N)cc1)C1CC1

28
positions, displacements, forces, work
C 4.105 0.608 -0.198 0.000 0.021 0.015 -158.5 -140.4 -17.8 1.6
C 3.127 -0.330 -0.293 0.007 -0.014 -0.012 47.1 118.7 37.3 0.9
C 1.714 -0.007 -0.057 0.016 0.032 0.012 -94.3 -205.7 -45.5 4.3
C 0.877 -1.107 -0.164 0.038 -0.026 -0.031 -151.1 330.5 136.8 9.3
C -0.604 -1.112 0.138 -0.002 -0.011 0.009 155.7 -170.1 -232.0 0.3
C -1.207 -0.352 1.102 -0.002 -0.036 -0.016 127.1 188.9 167.1 4.9
C -2.522 -0.380 1.365 0.047 0.008 0.014 -305.9 -162.4 -109.3 8.6
C -3.369 -1.282 0.552 -0.009 -0.029 -0.040 -13.9 258.5 297.5 9.6
C -4.800 -1.328 0.806 -0.028 -0.002 -0.024 193.5 -2.1 -37.6 2.3
N -5.929 -1.378 1.002 -0.016 0.006 -0.019 -122.2 -1.2 22.9 -0.8
C -2.785 -2.052 -0.370 -0.012 0.005 0.016 177.8 -101.3 -166.8 2.7
C -1.391 -1.995 -0.626 0.016 -0.011 -0.024 -102.7 102.1 156.1 3.3
C 1.264 1.398 0.212 -0.035 0.025 0.023 135.9 -85.8 87.1 2.4
C 1.484 2.372 -0.900 0.003 -0.016 0.012 35.3 169.3 1.3 1.3
C 0.117 2.017 -0.459 0.015 0.034 0.024 -138.5 -196.5 -194.1 6.7
H 5.089 0.310 -0.316 -0.044 0.017 0.043 172.3 -42.2 -23.1 4.6
H 3.928 1.632 -0.014 0.023 0.002 0.000 -37.5 79.6 19.6 0.4
H 3.376 -1.387 -0.486 0.004 -0.035 -0.003 -13.0 67.8 9.2 1.2
H 1.263 -2.031 -0.427 0.005 0.009 -0.006 80.5 -152.6 -53.7 0.3
H -0.609 0.346 1.714 -0.013 0.003 -0.005 -13.9 -56.3 -42.7 -0.1
H -2.992 0.201 2.151 0.034 -0.015 0.030 15.4 -0.3 -14.8 0.0
H -3.364 -2.720 -0.954 0.023 0.012 0.011 -50.4 -46.3 -39.0 1.1
H -0.984 -2.623 -1.376 -0.032 -0.011 -0.020 42.9 -36.8 -48.7 0.0
H 1.484 1.745 1.230 -0.040 0.009 0.044 1.1 -3.2 -46.0 1.0
H 1.819 3.398 -0.658 -0.019 0.027 -0.014 -3.4 -81.2 -18.3 0.9
H 1.798 1.993 -1.861 -0.037 -0.022 0.000 10.8 -3.9 9.8 0.2
H -0.467 1.353 -1.155 -0.005 -0.003 0.000 63.6 77.6 80.3 0.3
H -0.494 2.676 0.076 -0.007 -0.013 -0.005 -53.8 95.4 64.3 0.6

Sum of the work: 67.8 kJ/mol. Energy above the relaxed shape: 67.9 kJ/mol

OCCc1ccncn1

17
positions, displacements, forces, work
O 2.236 1.434 -0.619 -0.036 -0.027 0.003 137.0 57.7 -75.6 3.4
C 2.219 0.239 0.071 -0.039 0.005 -0.002 93.6 -26.9 78.1 2.0
C 1.160 -0.687 -0.466 -0.031 0.032 -0.015 107.3 -206.2 142.7 6.0
C -0.205 -0.271 -0.126 0.005 0.022 -0.010 -65.7 -24.7 -7.4 0.4
C -1.219 -1.202 0.061 0.013 0.015 -0.030 -111.7 -123.7 47.4 2.4
C -2.497 -0.747 0.387 -0.007 -0.022 0.000 205.9 194.1 -57.7 2.9
N -2.717 0.588 0.478 0.030 0.005 -0.004 -148.4 -151.5 43.9 2.7
C -1.701 1.368 0.292 0.006 -0.015 0.021 50.2 60.6 -40.2 0.7
N -0.458 1.024 -0.020 -0.001 0.004 0.003 47.3 30.5 1.9 0.0
H 1.390 1.833 -0.528 0.005 0.008 -0.015 -113.2 40.1 20.3 0.3
H 3.226 -0.204 -0.037 -0.013 0.011 0.030 -46.5 3.9 -18.2 -0.1
H 2.131 0.423 1.159 0.021 0.031 0.012 -36.7 -23.0 -28.4 0.9
H 1.344 -1.728 -0.020 -0.016 -0.005 0.037 -30.8 123.5 -62.5 1.2
H 1.287 -0.787 -1.525 -0.001 -0.009 0.013 2.5 2.4 -69.2 0.5
H -1.063 -2.294 0.020 -0.018 -0.015 -0.009 20.2 75.8 -11.3 0.7
H -3.314 -1.375 0.548 0.010 0.017 -0.012 -104.6 -89.9 22.7 1.4
H -1.890 2.417 0.344 0.000 -0.029 -0.004 -6.4 57.4 13.6 0.9

Sum of the work: 26.2 kJ/mol. Energy above the relaxed shape: 26.1 kJ/mol